# Bonds broken and formed, computed (gas phase, 298.15 K, bond dissociation enthalpies in kcal/mol, from a machine-learned potential, ±0.6 kcal/mol)

C#Cc1ccc2cccc(C(C)C)c2c1 + O (water) → C#Cc1ccc2cccc(O)c2c1 + CCC (propane); broken C-C in C#Cc1ccc2cccc(C(C)C)c2c1 100.2, O-H in O (water) 118.6; formed C-O in C#Cc1ccc2cccc(O)c2c1 112.1, C-H in CCC (propane) 98.4; ΔH 218.8 - 210.5 = 8.3 kcal/mol